**Deprotonation enthalpies, calculated (isolated molecules, 298.15 K, ±2 kJ/mol)**

CC(=O)NCCOS(=O)(=O)O

{"ion_formed": "CC(=O)NCCOS(=O)(=O)[O-]", "atom": "O", "deprotonation_enthalpy_kj_per_mol": 1275.5}

CCOc1c(NB(O)O)cc(S)c(NO)c1Sc1cc(F)ncn1

{"ion_formed": "CCOc1c(NB(O)O)cc([S-])c(NO)c1Sc1cc(F)ncn1", "atom": "S", "deprotonation_enthalpy_kj_per_mol": 1335.9}
{"ion_formed": "CCOc1c(NB(O)O)cc(S)c([N-]O)c1Sc1cc(F)ncn1", "atom": "N", "deprotonation_enthalpy_kj_per_mol": 1409.8}
{"ion_formed": "CCOc1c([N-]B(O)O)cc(S)c(NO)c1Sc1cc(F)ncn1", "atom": "N", "deprotonation_enthalpy_kj_per_mol": 1446.5}
{"ion_formed": "CCOc1c(NB(O)O)cc(S)c(N[O-])c1Sc1cc(F)ncn1", "atom": "O", "deprotonation_enthalpy_kj_per_mol": 1447.1}
{"ion_formed": "CCOc1c(NB([O-])O)cc(S)c(NO)c1Sc1cc(F)ncn1", "atom": "O", "deprotonation_enthalpy_kj_per_mol": 1458.0}

CC(=O)OCC(=O)C=CCCl

{"ion_formed": "CC(=O)O[CH-]C(=O)C=CCCl", "atom": "C", "deprotonation_enthalpy_kj_per_mol": 1462.0}
{"ion_formed": "[CH2-]C(=O)OCC(=O)C=CCCl", "atom": "C", "deprotonation_enthalpy_kj_per_mol": 1504.9}